Tautomeric equilibria, calculated (isolated molecules, 298.15 K, ±1.4 kJ/mol)

{"tautomer_a": "COC(C)=O", "tautomer_b": "C=C(O)OC", "delta_h_a_to_b_kj_per_mol": 108.1, "delta_g_a_to_b_kj_per_mol": 111.7}
{"tautomer_a": "O=CCCC(=O)F", "tautomer_b": "O=C(F)CC=CO", "delta_h_a_to_b_kj_per_mol": 40.8, "delta_g_a_to_b_kj_per_mol": 39.6}
{"tautomer_a": "O=CCCC(=O)F", "tautomer_b": "O=CCC=C(O)F", "delta_h_a_to_b_kj_per_mol": 92.2, "delta_g_a_to_b_kj_per_mol": 94.9}